**Bond strengths of CN(C)c1cccc(C#N)c1, calculated (gas phase, 298.15 K, ±0.02 eV)**

| bond | radicals formed | bond dissociation enthalpy (eV) |
| --- | --- | --- |
| C-N | [CH3] + C[N]c1cccc(C#N)c1 | 3.105 |
| C-H | [CH2]N(C)c1cccc(C#N)c1 + [H] | 3.925 |
| C-N | C[N]C + N#Cc1c[c]ccc1 | 4.166 |
| C-H | CN(C)c1[c]ccc(C#N)c1 + [H] | 4.839 |
| C-H | CN(C)c1c[c]cc(C#N)c1 + [H] | 4.894 |
| C-H | CN(C)c1[c]c(C#N)ccc1 + [H] | 4.906 |
| C-H | CN(C)c1cc[c]c(C#N)c1 + [H] | 5.013 |
| C-C | CN(C)c1c[c]ccc1 + [C]#N | 5.822 |